Reaction enthalpies from bond strengths, calculated (gas phase, 298.15 K, bond dissociation enthalpies in kJ/mol, from a machine-learned potential, ±1.8 kJ/mol):

FCCO[SiH2]C(F)F + ClCl -> FCCO[SiH2]Cl + FC(F)Cl
Broken: Si-C in FCCO[SiH2]C(F)F 351.0, Cl-Cl in ClCl 242.0
Formed: Si-Cl in FCCO[SiH2]Cl 481.9, C-Cl in FC(F)Cl 360.9
ΔH = 593.0 - 842.8 = -249.8 kJ/mol

FCCO[SiH3] + OO -> OCF + OCO[SiH3]
Broken: C-C in FCCO[SiH3] 374.1, O-O in OO 209.5
Formed: C-O in OCF 431.5, C-O in OCO[SiH3] 411.8
ΔH = 583.6 - 843.3 = -259.7 kJ/mol

FCO[SiH3] + Cl -> [SiH3]OCCl + F
Broken: C-F in FCO[SiH3] 485.3, Cl-H in Cl 431.1
Formed: C-Cl in [SiH3]OCCl 347.1, F-H in F 570.3
ΔH = 916.4 - 917.4 = -1.0 kJ/mol